Calculated enthalpies of isomers of C14H14O2 (isolated molecules, 298.15 K, ±0.7 kcal/mol)

isomer,ΔH relative to the lowest isomer listed (kcal/mol)
CC(C)c1ccc2cccc(C(=O)O)c2c1,0.0
O=C(O)C[C@@H]1C=C[C@@H](c2ccccc2)C=C1,29.0
COc1ccc(-c2ccc(CO)cc2)cc1,35.8
COCc1cccc(Oc2ccccc2)c1,46.4
CC#CC(=O)CCC(=O)c1ccc(C)cc1,60.3
CC#C[C@H](C=O)/C=C/c1ccc(OC)cc1,90.4